**Geometry, calculated (gas phase, Å, at the energy minimum)**

25
C12H10ClFO
C 1.55 -2.43 2.30
H 0.11 -0.40 -1.37
C -0.99 1.15 -0.47
C -0.02 1.24 -2.77
C 1.13 -0.43 1.08
H -0.36 2.25 -2.93
O -2.29 0.54 1.38
H 0.86 1.10 -4.68
H 3.11 -1.20 1.49
H 1.02 -0.40 -3.61
C -0.24 -0.62 1.26
C -1.25 0.37 0.77
Cl -0.53 3.73 0.14
H -1.76 -1.84 2.14
C -0.29 0.60 -1.49
C 0.20 -2.64 2.50
C 0.66 0.61 -3.74
C -1.64 2.49 -0.54
H 1.49 0.44 0.55
H -2.53 2.50 0.08
F 2.43 -3.31 2.80
H -0.13 -3.51 3.05
C -0.70 -1.72 1.99
H -1.87 2.80 -1.55
C 2.04 -1.33 1.61

Structure: C=C/C=C(\CCl)C(=O)c1ccc(F)cc1

14
C3H9PS
H -0.29 -2.41 0.66
H 0.51 0.57 1.04
H -0.19 2.36 -0.56
H 3.12 -2.27 0.00
H -1.03 -0.59 -1.33
H -1.84 1.75 -0.53
C -0.92 1.83 0.05
C -0.40 0.46 0.45
H 0.60 0.07 -1.43
P 0.57 -2.10 -0.41
H -1.13 -0.04 1.09
C -0.11 -0.42 -0.75
S 2.25 -1.64 0.79
H -1.13 2.44 0.92

Structure: CCC[P@@H]S

27
C6H11FN4O5
C 1.31 -0.02 -0.08
N 0.22 -0.98 -3.08
N -0.67 2.79 2.58
N -0.57 0.92 1.21
H 0.00 -0.49 2.49
H -0.32 1.08 -0.81
O 2.12 1.03 0.11
N -0.77 0.16 2.37
H -0.31 3.70 2.78
H 1.59 1.85 0.09
H -0.86 2.15 3.33
O 1.71 -0.66 -1.26
H -1.63 -0.36 2.30
C -0.19 0.31 -0.06
F 1.55 -0.93 0.96
O 0.20 2.93 0.49
C -0.24 -2.08 -0.94
C -1.06 -0.90 -0.41
H -1.62 -1.24 0.46
H -0.87 -2.77 -1.51
H -1.80 -0.59 -1.15
H 0.22 -2.63 -0.13
C -0.30 2.26 1.39
O -0.16 -1.78 -3.91
C 0.88 -1.59 -1.84
H 1.48 -2.40 -2.24
O 0.08 0.23 -3.13

Structure: NC(=O)N(N)[C@@H]1CC[C@@H]([N+](=O)[O-])O[C@]1(O)F